# Enthalpies of homolysis (computed, isolated molecules, 298.15 K, some bonds left out, ±0.02 eV)

## O=NOC1CCCC1

bond	radicals formed	enthalpy of homolysis (eV)
N-O	[N]=O + [O]C1CCCC1	1.779
C-O	[O]N=O + [CH]1CCCC1	2.557
C-H	O=NOC1C[CH]CC1 + hydrogen atom, [H]	4.192
C-H	O=NOC1[CH]CCC1 + hydrogen atom, [H]	4.208

## O=P(O)(O)C1CCCC1

bond	radicals formed	enthalpy of homolysis (eV)
C-P	O=[P](O)O + [CH]1CCCC1	3.868
C-H	O=P(O)(O)[C]1CCCC1 + hydrogen atom, [H]	4.092
C-H	O=P(O)(O)C1[CH]CCC1 + hydrogen atom, [H]	4.180
C-H	O=P(O)(O)C1C[CH]CC1 + hydrogen atom, [H]	4.200
O-H	[O]P(=O)(O)C1CCCC1 + hydrogen atom, [H]	4.967
O-P	O=[P](O)C1CCCC1 + hydroxyl radical, [OH]	5.245

## O=[N+]([O-])C1CCCC1S

bond	radicals formed	enthalpy of homolysis (eV)
C-N	O=[N+][O-] + SC1[CH]CCC1	2.564
C-S	O=[N+]([O-])C1[CH]CCC1 + sulfanyl radical, [SH]	3.079
S-H	O=[N+]([O-])C1CCCC1[S] + hydrogen atom, [H]	3.810
C-H	O=[N+]([O-])C1CCC[C]1S + hydrogen atom, [H]	3.852
C-H	O=[N+]([O-])[C]1CCCC1S + hydrogen atom, [H]	3.913
C-H	O=[N+]([O-])C1CC[CH]C1S + hydrogen atom, [H]	4.217
C-H	O=[N+]([O-])C1C[CH]CC1S + hydrogen atom, [H]	4.228
C-H	O=[N+]([O-])C1[CH]CCC1S + hydrogen atom, [H]	4.235

## OC1CCCC1C1CC1

bond	radicals formed	enthalpy of homolysis (eV)
C-H	O[C]1CCCC1C1CC1 + hydrogen atom, [H]	4.021
C-O	hydroxyl radical, [OH] + [CH]1CCCC1C1CC1	4.052
C-H	OC1CCC[C]1C1CC1 + hydrogen atom, [H]	4.093
C-C	OC1[CH]CCC1 + [CH]1CC1	4.168
C-H	OC1C[CH]CC1C1CC1 + hydrogen atom, [H]	4.194
C-H	OC1CC[CH]C1C1CC1 + hydrogen atom, [H]	4.196
C-H	OC1[CH]CCC1C1CC1 + hydrogen atom, [H]	4.228
O-H	[O]C1CCCC1C1CC1 + hydrogen atom, [H]	4.515
C-H	OC1CCCC1[C]1CC1 + hydrogen atom, [H]	4.585
C-H	OC1CCCC1C1[CH]C1 + hydrogen atom, [H]	4.713

## OC1CCCC1F

bond	radicals formed	enthalpy of homolysis (eV)
C-H	O[C]1CCCC1F + hydrogen atom, [H]	4.039
C-O	hydroxyl radical, [OH] + FC1[CH]CCC1	4.052
C-H	OC1C[CH]CC1F + hydrogen atom, [H]	4.203
C-H	OC1[CH]CCC1F + hydrogen atom, [H]	4.228
C-H	OC1CC[CH]C1F + hydrogen atom, [H]	4.238
C-H	OC1CCC[C]1F + hydrogen atom, [H]	4.283
O-H	[O]C1CCCC1F + hydrogen atom, [H]	4.577
C-F	OC1[CH]CCC1 + fluorine atom, [F]	4.897

## OCC1CCCC1CO

bond	radicals formed	enthalpy of homolysis (eV)
C-C	[CH2]O + OCC1[CH]CCC1	3.732
C-H	O[CH]C1CCCC1CO + hydrogen atom, [H]	4.037
C-H	OC[C]1CCCC1CO + hydrogen atom, [H]	4.121
C-H	OCC1C[CH]CC1CO + hydrogen atom, [H]	4.176
C-H	OCC1[CH]CCC1CO + hydrogen atom, [H]	4.181
C-O	hydroxyl radical, [OH] + [CH2]C1CCCC1CO	4.195
O-H	[O]CC1CCCC1CO + hydrogen atom, [H]	4.617